Electron affinities of radicals, calculated (gas phase, 298.15 K, machine-learned potential, ±2 kJ/mol):

radical	anion	electron affinity (kJ/mol)
CSC1CCCCC1C[NH]	CSC1CCCCC1C[NH-]	106.2
CSC1CCCCC1[NH]	CSC1CCCCC1[NH-]	106.8
[CH2]C(=O)NC1CCCCC1SC	[CH2-]C(=O)NC1CCCCC1SC	164.3
CSC1CCCC[C]1C(N)=O	CSC1CCCC[C-]1C(N)=O	165.9
CSC1CCCC[C]1C(C)=O	CSC1CCCC[C-]1C(C)=O	184.9
[CH2]C(=O)C1CCCCC1SC	[CH2-]C(=O)C1CCCCC1SC	205.1
CSC1CCCCC1[O]	CSC1CCCCC1[O-]	216.8
CSC1CCCCC1[N]C(C)=O	CSC1CCCCC1[N-]C(C)=O	274.0
CSC1CCCCC1C([NH])=O	CSC1CCCCC1C([NH-])=O	290.6